## Computed tautomeric equilibria (gas phase, 298.15 K, ±1.7 kJ/mol)

tautomer A: tautomer B | ΔH (A to B) (kJ/mol) | ΔG (A to B) (kJ/mol)
O=NCCC1CCCN1: ON=CCC1CCCN1 | -64.2 | -62.7